Proton affinities of CC(=O)c1ccc2nc(Br)[nH]c2c1, computed (isolated molecules, 298.15 K, machine-learned potential, ±0.02 eV)

| ion formed | atom | proton affinity (eV) |
| --- | --- | --- |
| CC(=O)c1ccc2[nH+]c(Br)[nH]c2c1 | N | 9.549 |
| CC(=[OH+])c1ccc2nc(Br)[nH]c2c1 | O | 9.081 |